# Enthalpies of isomers of C10H11ClN2O2, calculated (gas phase, 298.15 K, ±0.2 kcal/mol)

isomer	ΔH relative to the lowest isomer listed (kcal/mol)
NC/C=N/OC(=O)Cc1ccc(Cl)cc1	0.0
NC/C=N\OC(=O)Cc1ccc(Cl)cc1	1.0